**Calculated proton affinities (isolated molecules, 298.15 K, ±2 kJ/mol)**

N#CC#Cn1nnc2nc(F)cc(C(=O)c3noc4c3SCC4)c21:

ion formed: atom; proton affinity (kJ/mol)
- N#CC#Cn1n[nH+]c2nc(F)cc(C(=O)c3noc4c3SCC4)c21: N; 849.9
- N#CC#Cn1nnc2[nH+]c(F)cc(C(=O)c3noc4c3SCC4)c21: N; 840.6
- N#CC#Cn1nnc2nc(F)cc(C(=O)c3[nH+]oc4c3SCC4)c21: N; 817.0
- [NH+]#CC#Cn1nnc2nc(F)cc(C(=O)c3noc4c3SCC4)c21: N; 801.4
- N#CC#Cn1[nH+]nc2nc(F)cc(C(=O)c3noc4c3SCC4)c21: N; 793.6
- N#CC#Cn1nnc2nc(F)cc(C(=O)c3noc4c3[SH+]CC4)c21: S; 790.7
- N#CC#Cn1nnc2nc(F)cc(C(=[OH+])c3noc4c3SCC4)c21: O; 781.6

COc1cncc(C(C)(C)C)c1:

- COc1c[nH+]cc(C(C)(C)C)c1: N; 967.3
- C[OH+]c1cncc(C(C)(C)C)c1: O; 774.8

CS(=O)(=O)C1CN(Br)CCO1:

- CS(=O)(=O)C1C[NH+](Br)CCO1: N; 865.9
- CS(=O)(=[OH+])C1CN(Br)CCO1: O; 812.6
- CS(=O)(=O)C1CN(Br)CC[OH+]1: O; 789.3

CC(O)(c1ccc[nH]1)c1c(Br)ncnc1CC=NO:

- CC(O)(c1ccc[nH]1)c1c(Br)nc[nH+]c1CC=NO: N; 938.1
- CC(O)(c1ccc[nH]1)c1c(Br)ncnc1CC=[NH+]O: N; 914.1
- CC(O)(c1ccc[nH]1)c1c(CC=NO)nc[nH+]c1Br: N; 912.7

C#CC(N)(C#N)CF:

- C#CC([NH3+])(C#N)CF: N; 830.8
- C#CC(N)(C#[NH+])CF: N; 782.4

COC1C(F)CC1C#N:

- COC1C(F)CC1C#[NH+]: N; 801.9
- C[OH+]C1C(F)CC1C#N: O; 766.1